Geometry and vibrations (computed, gas phase, Å, at the energy minimum)

O/N=C\[C@H]1NC[C@H]2CNCC[C@@H]21, C8H15N3O:

27
O/N=C\[C@H]1NC[C@H]2CNCC[C@@H]21
O 2.463 -1.322 2.119
N 2.534 0.048 2.445
C 1.452 0.653 2.143
C 0.225 0.068 1.519
N -0.972 0.828 1.934
C -1.889 0.953 0.775
C -1.278 0.071 -0.302
C -1.543 0.376 -1.767
N -0.731 -0.461 -2.652
C 0.694 -0.426 -2.327
C 1.032 -0.720 -0.859
C 0.207 0.214 -0.001
H 3.308 -1.644 2.440
H 1.448 1.713 2.366
H 0.162 -0.992 1.776
H -1.430 0.372 2.707
H -2.903 0.662 1.047
H -1.919 1.993 0.440
H -1.557 -0.973 -0.109
H -2.591 0.235 -2.029
H -1.295 1.422 -1.968
H -1.061 -1.416 -2.594
H 1.205 -1.127 -2.986
H 1.061 0.573 -2.577
H 0.785 -1.758 -0.617
H 2.102 -0.591 -0.683
H 0.492 1.249 -0.237

Vibrational wavenumbers, cm⁻¹: 53, 67, 123, 156, 190, 226, 294, 328, 346, 398, 410, 438, 481, 512, 557, 595, 635, 694, 772, 776, 829, 892, 897, 902, 913, 953, 975, 987, 996, 1073, 1075, 1110, 1125, 1132, 1146, 1152, 1170, 1196, 1234, 1248, 1278, 1292, 1305, 1325, 1331, 1337, 1356, 1365, 1372, 1390, 1402, 1408, 1411, 1442, 1482, 1490, 1497, 1502, 1525, 1710, 2978, 2993, 3018, 3024, 3024, 3029, 3041, 3083, 3083, 3088, 3095, 3181, 3511, 3575, 3847
Zero-point energy: 627.1 kJ/mol
Entropy at 298.15 K (vibrations below 60 cm^-1 counted as 60): 430.1 J/(mol K)
Rotational constants (GHz): 1.483, 0.698, 0.512

FC(F)(F)c1ncc2onnc2n1, C5HF3N4O:

14
FC(F)(F)c1ncc2onnc2n1
F 1.283 2.118 2.018
C 0.138 1.436 1.998
F -0.861 2.318 2.028
F 0.075 0.702 3.097
C 0.053 0.582 0.745
N 0.111 1.281 -0.402
C 0.048 0.624 -1.549
C -0.075 -0.767 -1.506
O -0.160 -1.678 -2.456
N -0.274 -2.982 -1.676
N -0.247 -2.735 -0.473
C -0.123 -1.361 -0.257
N -0.062 -0.725 0.903
H 0.095 1.188 -2.469

Vibrational wavenumbers, cm⁻¹: 23, 91, 164, 223, 248, 299, 330, 385, 426, 437, 497, 561, 576, 600, 627, 698, 744, 785, 820, 827, 928, 953, 962, 1151, 1193, 1208, 1250, 1298, 1316, 1376, 1433, 1496, 1526, 1613, 1634, 3210
Zero-point energy: 190.9 kJ/mol
Entropy at 298.15 K (vibrations below 60 cm^-1 counted as 60): 404.0 J/(mol K)
Rotational constants (GHz): 2.201, 0.498, 0.437

CO[C@]1(C(=O)O)CCO[C@@H](Br)C1, C7H11BrO4:

23
CO[C@]1(C(=O)O)CCO[C@@H](Br)C1
C -0.191 -1.707 -1.591
O -0.059 -0.326 -1.310
C -0.471 0.070 -0.016
C -1.964 -0.183 0.193
O -2.460 -0.536 1.230
O -2.682 0.086 -0.911
C -0.230 1.580 0.043
C 1.261 1.865 0.020
O 1.926 1.201 1.093
C 1.782 -0.184 0.971
Br 2.836 -0.993 2.380
C 0.334 -0.608 1.096
H -0.001 -1.821 -2.654
H -1.200 -2.067 -1.373
H 0.531 -2.308 -1.035
H -3.606 -0.053 -0.667
H -0.662 1.975 0.963
H -0.719 2.048 -0.810
H 1.694 1.549 -0.933
H 1.458 2.924 0.164
H 2.230 -0.535 0.039
H 0.242 -1.691 1.049
H -0.050 -0.287 2.062

Vibrational wavenumbers, cm⁻¹: 31, 75, 102, 126, 139, 170, 208, 260, 265, 290, 321, 344, 376, 462, 511, 528, 557, 613, 651, 738, 766, 784, 864, 893, 950, 980, 999, 1055, 1088, 1120, 1143, 1161, 1168, 1184, 1196, 1229, 1249, 1275, 1290, 1305, 1353, 1378, 1383, 1394, 1419, 1467, 1478, 1493, 1506, 1509, 1519, 1811, 3016, 3040, 3055, 3059, 3079, 3089, 3118, 3132, 3140, 3148, 3764
Zero-point energy: 483.4 kJ/mol
Entropy at 298.15 K (vibrations below 60 cm^-1 counted as 60): 461.1 J/(mol K)
Rotational constants (GHz): 1.255, 0.373, 0.354

Cc1cc(C(=O)Oc2ccccc2)cnn1, C12H10N2O2:

26
Cc1cc(C(=O)Oc2ccccc2)cnn1
C 4.854 -0.669 -1.629
C 3.519 0.006 -1.589
C 2.493 -0.457 -0.759
C 1.291 0.211 -0.794
C 0.181 -0.248 0.085
O 0.265 -1.176 0.841
O -0.919 0.521 -0.078
C -2.039 0.227 0.705
C -2.521 1.241 1.514
C -3.672 1.014 2.262
C -4.319 -0.214 2.192
C -3.818 -1.217 1.369
C -2.672 -1.003 0.614
C 1.191 1.303 -1.660
N 2.195 1.712 -2.426
N 3.361 1.063 -2.388
H 5.538 -0.087 -2.240
H 4.762 -1.667 -2.056
H 5.265 -0.774 -0.626
H 2.628 -1.308 -0.106
H -2.000 2.186 1.550
H -4.058 1.798 2.898
H -5.211 -0.388 2.776
H -4.320 -2.173 1.312
H -2.270 -1.774 -0.025
H 0.277 1.872 -1.743

Vibrational wavenumbers, cm⁻¹: 22, 32, 46, 55, 76, 154, 164, 205, 233, 280, 373, 384, 417, 422, 463, 494, 513, 561, 586, 622, 695, 703, 740, 757, 776, 809, 841, 855, 921, 940, 946, 961, 982, 1002, 1004, 1021, 1031, 1045, 1068, 1096, 1107, 1127, 1173, 1185, 1206, 1232, 1244, 1321, 1331, 1349, 1402, 1415, 1451, 1492, 1492, 1497, 1530, 1590, 1643, 1648, 1651, 1802, 3048, 3115, 3159, 3189, 3198, 3202, 3208, 3215, 3218, 3221
Zero-point energy: 520.1 kJ/mol
Entropy at 298.15 K (vibrations below 60 cm^-1 counted as 60): 493.1 J/(mol K)
Rotational constants (GHz): 1.868, 0.231, 0.215

O/N=C/[C@]1(C(F)(F)F)CCN[C@@H]2NCCC[C@H]21, C10H16F3N3O:

33
O/N=C/[C@]1(C(F)(F)F)CCN[C@@H]2NCCC[C@H]21
O -3.619 1.284 -1.832
N -2.535 0.803 -1.088
C -1.497 0.725 -1.817
C -0.206 0.157 -1.272
C 0.893 1.080 -1.809
F 0.631 2.369 -1.561
F 1.013 0.974 -3.143
F 2.101 0.823 -1.295
C -0.060 -1.258 -1.879
C 1.059 -2.067 -1.248
N 0.792 -2.179 0.179
C 0.844 -0.887 0.839
N 0.552 -1.084 2.251
C 0.688 0.153 3.012
C -0.344 1.151 2.516
C -0.172 1.384 1.020
C -0.227 0.051 0.271
H -4.327 1.295 -1.184
H -1.537 1.015 -2.865
H -0.998 -1.776 -1.679
H 0.065 -1.192 -2.958
H 1.053 -3.069 -1.677
H 2.034 -1.616 -1.470
H 1.468 -2.799 0.607
H 1.834 -0.412 0.711
H 1.179 -1.787 2.622
H 1.691 0.596 2.911
H 0.530 -0.075 4.065
H -0.240 2.092 3.058
H -1.341 0.755 2.716
H -0.941 2.058 0.646
H 0.794 1.867 0.848
H -1.177 -0.432 0.507

Vibrational wavenumbers, cm⁻¹: 66, 72, 92, 95, 130, 154, 164, 200, 242, 280, 298, 323, 337, 346, 371, 381, 406, 408, 424, 438, 467, 508, 541, 555, 561, 598, 657, 725, 766, 785, 838, 863, 881, 890, 922, 941, 961, 971, 995, 1011, 1038, 1064, 1085, 1107, 1124, 1140, 1154, 1158, 1176, 1188, 1201, 1213, 1224, 1239, 1256, 1274, 1294, 1305, 1327, 1333, 1361, 1367, 1376, 1382, 1389, 1400, 1414, 1440, 1442, 1469, 1486, 1488, 1495, 1510, 1517, 1530, 1703, 2889, 2938, 2990, 3040, 3043, 3061, 3068, 3086, 3089, 3094, 3110, 3116, 3118, 3509, 3511, 3842
Zero-point energy: 716.8 kJ/mol
Entropy at 298.15 K (vibrations below 60 cm^-1 counted as 60): 510.3 J/(mol K)
Rotational constants (GHz): 0.573, 0.422, 0.358

O/N=C/[C@]1(C(F)(F)F)CCN[C@@H]2NCCC[C@@H]21, C10H16F3N3O:

33
O/N=C/[C@]1(C(F)(F)F)CCN[C@@H]2NCCC[C@@H]21
O -2.677 0.606 3.323
N -1.393 0.594 2.764
C -1.287 -0.351 1.921
C -0.002 -0.563 1.157
C 0.441 -1.977 1.552
F 0.657 -2.068 2.868
F -0.499 -2.887 1.248
F 1.566 -2.380 0.949
C 1.063 0.471 1.550
C 2.256 0.502 0.607
N 1.790 0.686 -0.761
C 0.979 -0.431 -1.218
N 0.742 -0.249 -2.640
C -0.171 0.845 -2.964
C -1.484 0.766 -2.202
C -1.218 0.696 -0.703
C -0.310 -0.492 -0.369
H -2.630 1.342 3.936
H -2.126 -1.017 1.731
H 1.386 0.295 2.575
H 0.584 1.448 1.535
H 2.883 1.353 0.873
H 2.864 -0.402 0.724
H 2.572 0.772 -1.398
H 1.511 -1.384 -1.124
H 0.394 -1.116 -3.029
H -0.339 0.829 -4.041
H 0.332 1.782 -2.724
H -2.107 1.632 -2.432
H -2.037 -0.124 -2.518
H -2.161 0.610 -0.163
H -0.741 1.622 -0.377
H -0.839 -1.408 -0.652

Vibrational wavenumbers, cm⁻¹: 58, 61, 86, 123, 138, 170, 181, 204, 239, 274, 291, 309, 331, 339, 361, 378, 389, 410, 415, 466, 473, 524, 548, 579, 593, 659, 686, 739, 755, 772, 819, 840, 872, 900, 908, 938, 960, 967, 982, 993, 1018, 1035, 1079, 1098, 1111, 1131, 1156, 1169, 1174, 1194, 1207, 1210, 1222, 1244, 1259, 1278, 1296, 1299, 1312, 1347, 1360, 1365, 1377, 1393, 1395, 1404, 1408, 1431, 1439, 1477, 1484, 1489, 1490, 1500, 1504, 1526, 1702, 2999, 3003, 3014, 3028, 3047, 3054, 3074, 3076, 3088, 3096, 3104, 3122, 3127, 3524, 3531, 3842
Zero-point energy: 718.0 kJ/mol
Entropy at 298.15 K (vibrations below 60 cm^-1 counted as 60): 509.1 J/(mol K)
Rotational constants (GHz): 0.636, 0.403, 0.325